## Calculated conformers (isolated molecules, atoms numbered as in the SMILES, hydrogens last, from a machine-learned potential, ±0.1 kcal/mol)

### CCc1csc(CO)n1

conformer	shape	ΔE (kcal/mol)
1	C1-C2-C3-C4 -115°; S5-C6-C7-O8 -178°; C6-C7-O8-H18 -2°; hydrogen bond O8-H···N9 2.07 Å	0.00
2	C1-C2-C3-C4 0°; S5-C6-C7-O8 171°; C6-C7-O8-H18 10°; hydrogen bond O8-H···N9 2.08 Å	0.07

### COCOC(=O)OCSC

conformer	shape	ΔE (kcal/mol)
1	C1-O2-C3-O4 68°; O2-C3-O4-C5 85°; C3-O4-C5-O6 8°; O4-C5-O7-C8 -178°; C5-O7-C8-S9 -178°	0.00
2	C1-O2-C3-O4 69°; O2-C3-O4-C5 87°; C3-O4-C5-O6 7°; O4-C5-O7-C8 -179°; C5-O7-C8-S9 -180°	0.04
3	C1-O2-C3-O4 -70°; O2-C3-O4-C5 -178°; C3-O4-C5-O6 0°; O4-C5-O7-C8 180°; C5-O7-C8-S9 179°	0.89
4	C1-O2-C3-O4 70°; O2-C3-O4-C5 -178°; C3-O4-C5-O6 -1°; O4-C5-O7-C8 -179°; C5-O7-C8-S9 -177°	0.89
5	C1-O2-C3-O4 70°; O2-C3-O4-C5 175°; C3-O4-C5-O6 -1°; O4-C5-O7-C8 178°; C5-O7-C8-S9 -144°	1.14

### COC(=O)C/C=C\OC(C)=O

conformer	shape	ΔE (kcal/mol)
1	C1-O2-C3-O4 1°; O2-C3-C5-C6 -167°; C3-C5-C6-C7 147°; C6-C7-O8-C9 -177°; C7-O8-C9-C10 -179°	0.00
2	C1-O2-C3-O4 0°; O2-C3-C5-C6 173°; C3-C5-C6-C7 -138°; C6-C7-O8-C9 177°; C7-O8-C9-C10 -179°	0.03
3	C1-O2-C3-O4 1°; O2-C3-C5-C6 55°; C3-C5-C6-C7 118°; C6-C7-O8-C9 -179°; C7-O8-C9-C10 179°	0.46
4	C1-O2-C3-O4 1°; O2-C3-C5-C6 61°; C3-C5-C6-C7 113°; C6-C7-O8-C9 -176°; C7-O8-C9-C10 -180°	0.46

### C#C[C@@H]1N[C@@H]1C

conformer	shape	ΔE (kcal/mol)
1	differs in other angles	0.00
2	differs in other angles	0.58

### C#CCC(=C)CO/C=C\OC

conformer	shape	ΔE (kcal/mol)
1	C2-C3-C4-C5 0°; C3-C4-C6-O7 -164°; C4-C6-O7-C8 73°; C6-O7-C8-C9 1°; C8-C9-O10-C11 -134°	0.00
2	C2-C3-C4-C5 -1°; C3-C4-C6-O7 47°; C4-C6-O7-C8 63°; C6-O7-C8-C9 26°; C8-C9-O10-C11 -149°	0.04
3	C2-C3-C4-C5 -4°; C3-C4-C6-O7 51°; C4-C6-O7-C8 66°; C6-O7-C8-C9 -165°; C8-C9-O10-C11 11°	0.58
4	C2-C3-C4-C5 126°; C3-C4-C6-O7 -165°; C4-C6-O7-C8 74°; C6-O7-C8-C9 0°; C8-C9-O10-C11 -138°	0.60
5	C2-C3-C4-C5 0°; C3-C4-C6-O7 57°; C4-C6-O7-C8 -175°; C6-O7-C8-C9 -1°; C8-C9-O10-C11 -154°	1.11

### O=[N+]([O-])C/C=C/c1cccc(Br)c1

conformer	shape	ΔE (kcal/mol)
1	O1-N2-C4-C5 -56°; N2-C4-C5-C6 -119°; C5-C6-C7-C8 -12°	0.00
2	O1-N2-C4-C5 61°; N2-C4-C5-C6 118°; C5-C6-C7-C8 170°	0.03
3	O1-N2-C4-C5 -114°; N2-C4-C5-C6 115°; C5-C6-C7-C8 -169°	0.05
4	O1-N2-C4-C5 86°; N2-C4-C5-C6 -2°; C5-C6-C7-C8 164°	1.18